**Calculated conformers (gas phase, atoms numbered as in the SMILES, hydrogens last, machine-learned potential, ±0.1 kcal/mol)**

C=C[C@@H](CC=O)CC(F)F:

| conformer | shape | ΔE (kcal/mol) |
| --- | --- | --- |
| 1 | C1-C2-C3-C4 116°; C2-C3-C4-C5 62°; C3-C4-C5-O6 1°; C2-C3-C7-C8 65°; C3-C7-C8-F9 61° | 0.00 |
| 2 | C1-C2-C3-C4 118°; C2-C3-C4-C5 -154°; C3-C4-C5-O6 9°; C2-C3-C7-C8 -179°; C3-C7-C8-F9 74° | 0.33 |
| 3 | C1-C2-C3-C4 114°; C2-C3-C4-C5 -73°; C3-C4-C5-O6 -12°; C2-C3-C7-C8 64°; C3-C7-C8-F9 64° | 0.37 |
| 4 | C1-C2-C3-C4 109°; C2-C3-C4-C5 -75°; C3-C4-C5-O6 -14°; C2-C3-C7-C8 161°; C3-C7-C8-F9 69° | 1.33 |
| 5 | C1-C2-C3-C4 -123°; C2-C3-C4-C5 70°; C3-C4-C5-O6 102°; C2-C3-C7-C8 -179°; C3-C7-C8-F9 -171° | 1.41 |

C=CC(CC=O)CC=O:

| conformer | shape | ΔE (kcal/mol) |
| --- | --- | --- |
| 1 | C1-C2-C3-C4 -119°; C2-C3-C4-C5 171°; C3-C4-C5-O6 -2°; C2-C3-C7-C8 63°; C3-C7-C8-O9 2° | 0.00 |
| 2 | C1-C2-C3-C4 -119°; C2-C3-C4-C5 63°; C3-C4-C5-O6 -130°; C2-C3-C7-C8 -168°; C3-C7-C8-O9 5° | 0.90 |
| 3 | C1-C2-C3-C4 8°; C2-C3-C4-C5 168°; C3-C4-C5-O6 111°; C2-C3-C7-C8 -69°; C3-C7-C8-O9 -6° | 1.28 |
| 4 | C1-C2-C3-C4 114°; C2-C3-C4-C5 68°; C3-C4-C5-O6 7°; C2-C3-C7-C8 -63°; C3-C7-C8-O9 141° | 1.35 |
| 5 | C1-C2-C3-C4 -127°; C2-C3-C4-C5 170°; C3-C4-C5-O6 108°; C2-C3-C7-C8 -76°; C3-C7-C8-O9 -12° | 1.40 |